Electron affinities of radicals (calculated, isolated molecules, 298.15 K, machine-learned potential, ±0.6 kcal/mol)

radical,anion,electron affinity (kcal/mol)
O=C([N]C(Cl)c1ccccc1)c1ccccc1,O=C([N-]C(Cl)c1ccccc1)c1ccccc1,84.2
[CH2]C(=O)Nc1cnc(C(=O)O)nc1,[CH2-]C(=O)Nc1cnc(C(=O)O)nc1,63.4
CC(=O)[N]c1cnc(C(=O)O)nc1,CC(=O)[N-]c1cnc(C(=O)O)nc1,87.2
CC(=O)Nc1cnc(C([O])=O)nc1,CC(=O)Nc1cnc(C(=O)[O-])nc1,82.7
[CH2]C(=O)NC1CCN(C(F)(F)F)C(=O)C1,[CH2-]C(=O)NC1CCN(C(F)(F)F)C(=O)C1,47.2
CC(=O)[N]C1CCN(C(F)(F)F)C(=O)C1,CC(=O)[N-]C1CCN(C(F)(F)F)C(=O)C1,77.1
CC(=O)NC1[CH]C(=O)N(C(F)(F)F)CC1,CC(=O)NC1[CH-]C(=O)N(C(F)(F)F)CC1,60.0
[C]#CC1CCN(S(C)(=O)=O)C1,[C-]#CC1CCN(S(C)(=O)=O)C1,77.4
C#CC1CCN(S([CH2])(=O)=O)C1,C#CC1CCN(S([CH2-])(=O)=O)C1,53.6
C=C[C](NC=Cc1ccc([N+](=O)[O-])cc1)C(N)=O,C=C[C-](NC=Cc1ccc([N+](=O)[O-])cc1)C(N)=O,48.7
C=CC([N]C=Cc1ccc([N+](=O)[O-])cc1)C(N)=O,C=CC([N-]C=Cc1ccc([N+](=O)[O-])cc1)C(N)=O,65.3
C=CC(NC=Cc1ccc([N+](=O)[O-])cc1)C([NH])=O,C=CC(NC=Cc1ccc([N+](=O)[O-])cc1)C([NH-])=O,89.7
C[N]C1COC(C(C)(C)C)N1,C[N-]C1COC(C(C)(C)C)N1,30.8
CNC1COC(C(C)(C)C)[N]1,CNC1COC(C(C)(C)C)[N-]1,34.4